# Heats of reaction (computed, isolated molecules, 298.15 K, ±0.03 eV)

{"reaction": "CS(=O)(=O)C1CC(CO)CCC1Cl -> CS(=O)(=O)C1=CCCC(CO)C1 + Cl", "delta_h_ev": 0.591, "delta_g_ev": 0.093}
{"reaction": "CS(=O)(=O)C1CC(CO)CCC1Cl -> CS(=O)(=O)C1C=CCC(CO)C1 + Cl", "delta_h_ev": 0.613, "delta_g_ev": 0.129}
{"reaction": "CS(=O)(=O)C1CCC(Cl)CC1N -> CS(=O)(=O)C1CCC=CC1N + Cl", "delta_h_ev": 0.718, "delta_g_ev": 0.226}
{"reaction": "CS(=O)(=O)C1CCC(Cl)CC1N + ClCl -> CS(=O)(=O)C1CCC(Cl)C(Cl)C1N + Cl", "delta_h_ev": -1.273, "delta_g_ev": -1.214}
{"reaction": "CS(=O)(=O)C1CCC(F)C(C=O)C1 + O -> CS(=O)(=O)C1CCC(F)C(C(O)O)C1", "delta_h_ev": -0.313, "delta_g_ev": 0.200}
{"reaction": "CS(=O)(=O)C1CCC(F)C(C=O)C1 + [H][H] -> CS(=O)(=O)C1CCC(F)C(CO)C1", "delta_h_ev": -0.783, "delta_g_ev": -0.417}